Relaxed molecules: calculated positions (Å); atoms in the order of the SMILES, hydrogens last

N#Cc1ccc(COCN)cc1

atom x y z
N1 0.98 3.96 -3.96
C2 0.82 3.08 -3.21
C3 0.63 1.99 -2.30
C4 -0.03 2.20 -1.09
C5 -0.21 1.15 -0.20
C6 0.27 -0.12 -0.51
C7 0.10 -1.27 0.43
O8 -0.59 -0.87 1.59
C9 -0.74 -1.94 2.51
N10 -1.43 -1.53 3.68
C11 0.94 -0.32 -1.72
C12 1.12 0.72 -2.61
H13 -0.41 3.19 -0.86
H14 -0.73 1.31 0.73
H15 1.09 -1.67 0.70
H16 -0.44 -2.08 -0.08
H17 -1.30 -2.75 2.02
H18 0.25 -2.32 2.79
H19 -2.35 -1.19 3.45
H20 -0.93 -0.80 4.16
H21 1.32 -1.30 -1.97
H22 1.64 0.56 -3.55

O=C(Cc1cccs1)OC(=O)C[N+](=O)[O-]

atom x y z
O1 1.27 2.91 1.83
C2 0.85 2.08 1.09
C3 -0.34 2.23 0.16
C4 -1.24 1.03 0.14
C5 -1.37 0.09 -0.85
C6 -2.27 -0.95 -0.50
C7 -2.81 -0.78 0.74
S8 -2.22 0.65 1.50
O9 1.41 0.79 1.14
C10 1.64 0.13 -0.02
O11 1.79 0.65 -1.08
C12 1.69 -1.35 0.26
N13 1.96 -2.07 -1.01
O14 0.99 -2.36 -1.69
O15 3.12 -2.30 -1.28
H16 0.05 2.40 -0.85
H17 -0.85 3.13 0.48
H18 -0.83 0.14 -1.78
H19 -2.51 -1.78 -1.14
H20 -3.52 -1.40 1.26
H21 0.72 -1.68 0.64
H22 2.49 -1.58 0.96

Nc1ccc(COS(=O)(=O)O)cc1

atom x y z
N1 -0.89 0.02 3.48
C2 -0.62 -0.27 2.15
C3 -1.66 -0.35 1.22
C4 -1.38 -0.58 -0.12
C5 -0.07 -0.72 -0.57
C6 0.22 -0.90 -2.03
O7 0.05 0.34 -2.78
S8 1.06 1.51 -2.49
O9 0.92 2.43 -3.54
O10 2.31 0.94 -2.13
O11 0.44 2.21 -1.22
C12 0.96 -0.64 0.36
C13 0.70 -0.42 1.71
H14 -0.18 -0.25 4.14
H15 -1.81 -0.20 3.80
H16 -2.68 -0.23 1.55
H17 -2.20 -0.63 -0.83
H18 -0.50 -1.56 -2.50
H19 1.23 -1.26 -2.19
H20 0.59 1.64 -0.45
H21 1.99 -0.75 0.03
H22 1.51 -0.35 2.42

C/N=C/C=C\C(F)(F)F

atom x y z
C1 1.79 1.11 1.95
N2 1.61 0.85 0.54
C3 0.52 0.29 0.19
C4 0.29 0.01 -1.23
C5 -0.79 -0.59 -1.74
C6 -1.94 -1.08 -0.92
F7 -1.57 -1.96 0.02
F8 -2.57 -0.08 -0.28
F9 -2.85 -1.68 -1.69
H10 0.94 0.78 2.56
H11 2.69 0.59 2.29
H12 1.95 2.17 2.10
H13 -0.24 0.00 0.91
H14 1.08 0.33 -1.89
H15 -0.89 -0.75 -2.80

C=C(C)/N=C\C=C\C(F)F

atom x y z
C1 0.93 -2.18 -0.15
C2 0.05 -1.81 0.78
C3 0.25 -1.97 2.25
N4 -1.24 -1.32 0.45
C5 -1.39 -0.20 -0.14
C6 -0.34 0.77 -0.48
C7 -0.64 1.90 -1.13
C8 0.40 2.91 -1.47
F9 0.08 4.11 -0.91
F10 0.43 3.11 -2.81
H11 0.71 -2.08 -1.21
H12 1.86 -2.64 0.13
H13 -0.53 -2.60 2.67
H14 0.20 -1.00 2.75
H15 1.22 -2.42 2.45
H16 -2.40 0.09 -0.39
H17 0.67 0.55 -0.19
H18 -1.65 2.14 -1.44
H19 1.40 2.63 -1.14

CC(=N)Cl

atom x y z
C1 0.03 -0.97 0.21
C2 0.01 0.49 -0.08
N3 -0.80 1.05 -0.85
Cl4 1.29 1.38 0.78
H5 -0.77 -1.45 -0.35
H6 -0.11 -1.14 1.28
H7 0.99 -1.40 -0.07
H8 -0.65 2.05 -0.91